Computed conformers (isolated molecules, atoms numbered as in the SMILES, hydrogens last, ±0.4 kJ/mol)

C[C@@H]1C[C@@H](F)[C@@H]2[C@H]1c1cccnc1[C@H]2N(C)C:

conformer	shape	energy above the lowest (kJ/mol)
1	C13-C14-N15-C16 -77°	0.0
2	C13-C14-N15-C16 61°	5.6
3	C13-C14-N15-C16 -171°	7.2
4	C13-C14-N15-C16 62°	11.5

C[C@@H]1C[C@@H]2CN(C=O)C[C@@H]2[C@@H](F)C1:

conformer	shape	energy above the lowest (kJ/mol)
1	C5-N6-C7-O8 -171°; C1 on C2 equatorial; C5 on C4 equatorial; C9 on C10 axial; F12 on C11 axial	0.0
2	C5-N6-C7-O8 -3°; C1 on C2 equatorial; C5 on C4 equatorial; C9 on C10 axial; F12 on C11 axial	3.2
3	C5-N6-C7-O8 7°	20.7
4	C5-N6-C7-O8 -166°	22.6
5	C5-N6-C7-O8 177°	30.8

C[C@@H]1C[C@@H]2CN(C=O)C[C@H]2[C@@H](F)C1:

conformer	shape	energy above the lowest (kJ/mol)
1	C5-N6-C7-O8 0°; C1 on C2 equatorial; C5 on C4 equatorial; C9 on C10 equatorial; F12 on C11 axial	0.0
2	C5-N6-C7-O8 0°	31.8

C[C@@H]1C[C@@H]2CN(C=O)C[C@H]2[C@H](F)C1:

conformer	shape	energy above the lowest (kJ/mol)
1	C5-N6-C7-O8 2°; C1 on C2 equatorial; C5 on C4 equatorial; C9 on C10 equatorial; F12 on C11 equatorial	0.0
2	C5-N6-C7-O8 2°	30.6

C[C@@H]1C[C@@H](F)[C@H]2CO[C@H](Cl)[C@@](C)(C(F)(F)NO)[C@H]2O1:

conformer	shape	energy above the lowest (kJ/mol)
1	C9-C11-C13-F14 -73°; C11-C13-N16-O17 174°; C13-N16-O17-H35 112°; hydrogen bond N16-H···O19 1.99 Å	0.0
2	C9-C11-C13-F14 29°; C11-C13-N16-O17 178°; C13-N16-O17-H35 -106°; C1 on C2 axial; F5 on C4 equatorial; C7 on C6 axial; C11 on C18 equatorial; C4 on C6 equatorial; Cl10 on C9 equatorial; C12 on C11 axial; C13 on C11 equatorial; O19 on C18 axial; hydrogen bond N16-H···O19 2.17 Å	0.8
3	C9-C11-C13-F14 -78°; C11-C13-N16-O17 97°; C13-N16-O17-H35 -80°; C1 on C2 axial; F5 on C4 equatorial; C7 on C6 axial; C11 on C18 equatorial; C4 on C6 equatorial; Cl10 on C9 equatorial; C12 on C11 axial; C13 on C11 equatorial; O19 on C18 axial; hydrogen bond O17-H···O19 1.85 Å	8.9
4	C9-C11-C13-F14 35°; C11-C13-N16-O17 72°; C13-N16-O17-H35 -131°; C1 on C2 axial; F5 on C4 equatorial; C7 on C6 axial; C11 on C18 equatorial; C4 on C6 equatorial; Cl10 on C9 equatorial; C12 on C11 axial; C13 on C11 equatorial; O19 on C18 axial	12.5
5	C9-C11-C13-F14 166°; C11-C13-N16-O17 101°; C13-N16-O17-H35 -104°; C1 on C2 axial; F5 on C4 equatorial; C7 on C6 axial; C11 on C18 equatorial; C4 on C6 equatorial; Cl10 on C9 equatorial; C12 on C11 axial; C13 on C11 equatorial; O19 on C18 axial	19.8

C[C@@H]1C[C@H](F)[C@@H]2CO[C@@H](Cl)[C@](C)(C(F)(F)NO)[C@H]2O1:

conformer	shape	energy above the lowest (kJ/mol)
1	C9-C11-C13-F14 -60°; C11-C13-N16-O17 170°; C13-N16-O17-H35 108°; C1 on C2 axial; F5 on C4 axial; C7 on C6 equatorial; C11 on C18 equatorial; C4 on C6 equatorial; Cl10 on C9 equatorial; C12 on C11 axial; C13 on C11 equatorial; O19 on C18 equatorial; hydrogen bond N16-H···O19 1.97 Å	0.0
2	C9-C11-C13-F14 -59°; C11-C13-N16-O17 -72°; C13-N16-O17-H35 -108°; C1 on C2 axial; F5 on C4 axial; C7 on C6 equatorial; C11 on C18 equatorial; C4 on C6 equatorial; Cl10 on C9 equatorial; C12 on C11 axial; C13 on C11 equatorial; O19 on C18 equatorial; hydrogen bond N16-H···O19 1.99 Å	11.5
3	C9-C11-C13-F14 -51°; C11-C13-N16-O17 85°; C13-N16-O17-H35 -92°; C1 on C2 axial; F5 on C4 axial; C7 on C6 equatorial; C11 on C18 equatorial; C4 on C6 equatorial; Cl10 on C9 equatorial; C12 on C11 axial; C13 on C11 equatorial; O19 on C18 equatorial; hydrogen bond O17-H···O19 1.84 Å	13.1
4	C9-C11-C13-F14 165°; C11-C13-N16-O17 -84°; C13-N16-O17-H35 118°; C1 on C2 axial; F5 on C4 axial; C7 on C6 equatorial; C11 on C18 equatorial; C4 on C6 equatorial; Cl10 on C9 equatorial; C12 on C11 axial; C13 on C11 equatorial; O19 on C18 equatorial	14.2
5	C9-C11-C13-F14 68°; C11-C13-N16-O17 77°; C13-N16-O17-H35 48°; C1 on C2 axial; F5 on C4 axial; C7 on C6 equatorial; C11 on C18 equatorial; C4 on C6 equatorial; Cl10 on C9 equatorial; C12 on C11 axial; C13 on C11 equatorial; O19 on C18 equatorial	15.5